# Computed geometry and vibrations (isolated molecules, Å, at the energy minimum)

## C=CO/N=C/[C@H]1CCCNC1, C8H14N2O

25
C8H14N2O
C -3.3288 -1.2290 2.3042
C 0.3830 0.3591 -0.0409
C 0.2116 1.1975 -1.3073
N -1.5127 -0.4124 1.2020
C 1.6661 -0.4719 -0.1423
H 1.2352 2.6637 -2.2730
H -4.6628 -2.7731 1.7863
H 1.8277 -1.0166 0.7884
O -2.5540 -1.3585 1.1850
H 2.4791 0.5662 -2.5794
H -0.6675 1.8342 -1.2131
H 0.4524 1.0363 0.8116
C 2.8651 0.4099 -0.4731
C 2.5857 1.2406 -1.7145
H 3.4163 1.9149 -1.9188
H 3.0676 1.0843 0.3607
H 1.5390 -1.2187 -0.9338
N 1.3848 2.0369 -1.4948
H -3.0020 -0.4540 2.9811
C -0.7958 -0.5314 0.1563
H 3.7519 -0.2057 -0.6284
H 0.0451 0.5159 -2.1588
H -1.0337 -1.2886 -0.5895
C -4.3831 -2.0128 2.4990
H -4.9703 -1.8869 3.3930

Frequencies (harmonic, cm-1): 36, 66, 74, 113, 171, 194, 245, 265, 321, 393, 411, 450, 458, 508, 584, 627, 692, 783, 831, 846, 880, 891, 906, 934, 970, 980, 981, 1009, 1033, 1074, 1114, 1151, 1163, 1172, 1188, 1215, 1234, 1272, 1302, 1315, 1317, 1340, 1360, 1373, 1383, 1400, 1427, 1431, 1484, 1489, 1494, 1503, 1514, 1676, 1708, 2920, 2932, 3012, 3044, 3070, 3082, 3087, 3089, 3096, 3108, 3176, 3218, 3278, 3542
Zero-point energy: 5.914 eV
Entropy at 298.15 K (vibrations below 60 cm^-1 counted as 60): 438.0 J/(mol K)
Rotational constants (GHz): 3.994, 0.392, 0.371

## C=CO/N=C\c1c(S(N)(=O)=O)cc(C(=O)F)c(CN)c1C, C12H14FN3O4S

35
C12H14FN3O4S
C 0.1742 -2.0110 3.1345
F 1.1061 3.6070 -2.6047
C -0.9597 -0.2479 -0.7545
O 3.9677 0.1209 -1.4926
H -1.9272 -1.9838 0.0782
H 0.0580 -0.0777 3.9566
H 3.5206 -0.2666 1.0818
C 0.3017 -0.8513 -0.7018
N 3.4110 -1.1152 0.5464
C -1.0790 1.0895 -1.1795
C 0.0842 -1.1423 4.1327
H -2.2441 3.2753 0.0706
C 0.0819 1.7949 -1.5318
H -2.5085 2.4240 -2.0617
H 0.2049 -3.0850 3.2394
S 3.0539 -0.8620 -1.0209
H -2.8240 -1.2146 -1.2263
H 0.0306 -1.5097 5.1436
O 0.2288 -1.5700 1.8329
N -2.8292 2.4552 -0.0204
H -3.1953 0.9579 -1.4125
C 0.0204 3.2262 -1.9063
C 1.3355 1.1858 -1.4927
H 0.6170 -3.0475 -0.9751
C 1.4394 -0.1267 -1.0744
H -2.7841 -0.4797 0.3685
C -2.4517 1.7291 -1.2292
C 0.4439 -2.2613 -0.2530
O -0.8199 4.0233 -1.6472
H 2.2255 1.7236 -1.7806
H 2.8310 -1.8119 0.9932
N 0.4141 -2.6553 0.9627
C -2.1883 -1.0262 -0.3609
H -2.6841 1.8846 0.8026
O 2.9445 -2.1517 -1.6177

Frequencies (harmonic, cm-1): 19, 33, 47, 57, 62, 76, 104, 107, 115, 127, 140, 164, 187, 205, 228, 240, 247, 281, 291, 301, 324, 355, 370, 385, 411, 446, 471, 483, 495, 511, 526, 548, 564, 611, 616, 662, 670, 695, 697, 722, 777, 806, 820, 864, 871, 880, 890, 898, 932, 945, 952, 977, 977, 1023, 1054, 1080, 1090, 1106, 1135, 1190, 1204, 1208, 1237, 1240, 1285, 1315, 1325, 1328, 1377, 1394, 1418, 1424, 1427, 1437, 1465, 1498, 1502, 1522, 1590, 1600, 1629, 1657, 1666, 1702, 1856, 3050, 3096, 3113, 3142, 3157, 3176, 3200, 3221, 3230, 3280, 3502, 3530, 3592, 3650
Zero-point energy: 7.136 eV
Entropy at 298.15 K (vibrations below 60 cm^-1 counted as 60): 636.6 J/(mol K)
Rotational constants (GHz): 0.340, 0.241, 0.169

## C=CO/N=C\c1c[nH]c(Cl)n1, C6H6ClN3O

17
C6H6ClN3O
C -0.6923 -1.2258 1.0154
C 1.1960 -0.3266 -0.4876
N -1.5916 -0.3129 1.0412
N 2.3884 -0.9023 -0.8445
H -2.8457 3.6190 -0.3142
H 3.0993 -0.5120 -1.4360
H -0.9364 -2.1000 1.6029
C 0.5798 -1.2480 0.3251
C 2.4352 -2.1195 -0.2428
H -1.1854 3.0954 -0.9644
Cl 3.7794 -3.1411 -0.4515
H -3.0403 1.4811 0.9150
N 1.3802 -2.3748 0.4668
C -2.0590 2.8854 -0.3665
C -2.1914 1.7473 0.3036
H 0.8970 0.6456 -0.8239
O -1.2133 0.7892 0.2614

Frequencies (harmonic, cm-1): 38, 77, 89, 120, 172, 195, 282, 285, 388, 477, 516, 530, 550, 658, 669, 694, 708, 793, 798, 847, 920, 924, 980, 988, 1012, 1027, 1115, 1207, 1222, 1263, 1316, 1336, 1362, 1428, 1464, 1523, 1580, 1677, 1706, 3176, 3205, 3221, 3278, 3321, 3671
Zero-point energy: 3.273 eV
Entropy at 298.15 K (vibrations below 60 cm^-1 counted as 60): 424.2 J/(mol K)
Rotational constants (GHz): 3.475, 0.388, 0.349